Vibrations of C#C[C@H]1C[C@H]([C@H](C)N2C[C@@H](C)C[C@@H]3CCC[C@H]32)NC[C@@H]1OC, C19H32N2O (computed, isolated molecules, harmonic):

Vibrational wavenumbers, cm⁻¹: 20, 31, 48, 52, 78, 90, 98, 123, 126, 139, 168, 190, 197, 208, 216, 227, 243, 261, 280, 290, 311, 337, 348, 364, 385, 408, 416, 435, 446, 472, 510, 547, 560, 569, 608, 622, 642, 645, 652, 685, 732, 775, 817, 828, 832, 842, 866, 871, 892, 901, 921, 938, 946, 962, 966, 974, 988, 994, 1009, 1026, 1027, 1044, 1053, 1072, 1090, 1110, 1118, 1124, 1134, 1139, 1148, 1151, 1163, 1168, 1184, 1186, 1201, 1215, 1222, 1230, 1235, 1251, 1263, 1269, 1282, 1286, 1298, 1316, 1317, 1322, 1330, 1336, 1338, 1359, 1360, 1364, 1370, 1376, 1380, 1384, 1392, 1393, 1399, 1407, 1414, 1415, 1423, 1425, 1477, 1480, 1485, 1487, 1488, 1493, 1498, 1500, 1503, 1506, 1508, 1515, 1520, 1521, 1524, 2168, 2860, 2945, 2998, 3004, 3006, 3016, 3018, 3026, 3033, 3037, 3038, 3040, 3041, 3046, 3056, 3059, 3060, 3064, 3066, 3087, 3092, 3095, 3096, 3098, 3102, 3115, 3115, 3123, 3134, 3140, 3462, 3497
Zero-point energy: 307.1 kcal/mol
Entropy at 298.15 K (vibrations below 60 cm^-1 counted as 60): 644.7 J/(mol K)
Rotational constants (GHz): 0.474, 0.172, 0.147